Conformers of CC(=O)OC/N=C/CC(N)=O (calculated, isolated molecules, atoms numbered as in the SMILES, hydrogens last, from a machine-learned potential, ±0.004 eV):

conformer	shape	relative energy (eV)
1	C1-C2-O4-C5 -177°; C2-O4-C5-N6 -76°; O4-C5-N6-C7 -4°; N6-C7-C8-C9 -106°; C7-C8-C9-N10 21°; hydrogen bond N10-H···O3 2.29 Å	0.000
2	C1-C2-O4-C5 177°; C2-O4-C5-N6 -78°; O4-C5-N6-C7 128°; N6-C7-C8-C9 -126°; C7-C8-C9-N10 146°	0.131
3	C1-C2-O4-C5 -178°; C2-O4-C5-N6 77°; O4-C5-N6-C7 -134°; N6-C7-C8-C9 -133°; C7-C8-C9-N10 118°	0.143